Computed enthalpies of isomers (isolated molecules, 298.15 K):

C6H8F3NO2 (±0.2 kcal/mol):

isomer	enthalpy above the lowest of these (kcal/mol)
CC(=O)N/C=C/[C@H](O)C(F)(F)F	1.1
CC(=O)N/C=C\[C@H](O)C(F)(F)F	0.0

C9H9N7O3S (±0.9 kcal/mol):

isomer	enthalpy above the lowest of these (kcal/mol)
CO[C@](O)(C#N)c1nncc([C@@H](O)c2nnns2)c1N	31.7
NS(=O)(=O)C(=O)c1nnccc1NCc1ncncn1	0.0

C21H32N2O (±0.3 kcal/mol):

isomer	enthalpy above the lowest of these (kcal/mol)
CC(=O)N[C@H]1CC[C@H](C(C)(C)C)CC[C@H](/C=N\c2ccccc2)C1	1.8
CC(=O)N[C@H]1CC[C@H](C(C)(C)C)CC[C@@H](/C=N/c2ccccc2)C1	0.0
CC(=O)N[C@H]1CC[C@H](C(C)(C)C)CC[C@@H](/C=N\c2ccccc2)C1	3.8
CC(=O)N[C@H]1CC[C@@H](C(C)(C)C)CC[C@@H](/C=N/c2ccccc2)C1	2.4

C10H13ClOS2 (±0.2 kcal/mol):

isomer	enthalpy above the lowest of these (kcal/mol)
C[C@H]1S[C@@H](Cl)C[C@H]1[C@H](O)c1cccs1	1.8
C[C@H]1S[C@H](Cl)C[C@H]1[C@H](O)c1cccs1	0.8
C[C@H]1S[C@H](Cl)C[C@H]1[C@@H](O)c1cccs1	0.0
C[C@H]1S[C@H](Cl)C[C@@H]1[C@H](O)c1cccs1	1.5

C10H17N (±0.2 kcal/mol):

isomer	enthalpy above the lowest of these (kcal/mol)
CC(C)(C)[C@H]1CCC[C@@H]1C#N	0.0
CC(C)(C)[C@H]1CCC[C@H]1C#N	1.8

C7H8N2O3 (±0.5 kcal/mol):

isomer	enthalpy above the lowest of these (kcal/mol)
CC(=O)Nc1cccnc1OO	59.6
Nc1ccc(CO[N+](=O)[O-])cc1	98.2
COC(=O)c1cnc(CO)nc1	14.6
CC(=O)Nc1cocc1C(N)=O	0.0
N#C[C@H]1CCC(=O)[C@H]([N+](=O)[O-])C1	78.2

C7H7NO2S (±0.5 kcal/mol):

isomer	enthalpy above the lowest of these (kcal/mol)
Cc1cc([N+](=O)[O-])ccc1S	0.0
O=[N+]([O-])c1ccc(CS)cc1	2.9
O=[N+]([O-])[C@H](S)c1ccccc1	5.9

C6H7ClN2 (±0.4 kcal/mol):

isomer	enthalpy above the lowest of these (kcal/mol)
C#C[C@](N)(C#N)CCCl	20.3
N#CC/C=C/C=N/CCl	0.0
N#CC/N=C/C=C/CCl	1.8